# Proton affinities (calculated, isolated molecules, 298.15 K, from a machine-learned potential, ±2 kJ/mol)

## CC(=O)CN=CCC#N

| ion formed | atom | proton affinity (kJ/mol) |
| --- | --- | --- |
| CC(=O)C[NH+]=CCC#N | N | 896.2 |
| CC(=[OH+])CN=CCC#N | O | 862.7 |
| CC(=O)CN=CCC#[NH+] | N | 813.0 |

## CC(=O)CN=CCC(C)(C)C

| ion formed | atom | proton affinity (kJ/mol) |
| --- | --- | --- |
| CC(=O)C[NH+]=CCC(C)(C)C | N | 958.8 |